Distorted molecules: computed positions (Å), relaxed positions (Å), forces (eV/Å, ±0.009) and work on the way back, half of force times distance (eV); atoms in the order of the SMILES, hydrogens last

C=C(C)[C@@H]1O[C@@H]1c1ccco1

atom x y z x0 y0 z0 Fx Fy Fz work
C1 0.197 2.247 0.421 0.170 2.239 0.413 -1.508 -0.871 -0.737 0.027
C2 0.065 1.513 -0.705 0.085 1.559 -0.729 2.656 1.505 -0.228 0.064
C3 1.198 1.447 -1.755 1.196 1.466 -1.730 -1.251 -1.489 -0.506 -0.019
C4 -1.153 0.829 -1.063 -1.145 0.825 -1.100 -0.967 -1.761 -0.668 0.012
O5 -2.138 0.677 -0.092 -2.151 0.634 -0.108 0.044 -1.776 -0.154 0.039
C6 -1.470 -0.601 -0.588 -1.465 -0.524 -0.576 0.192 2.759 0.660 0.111
C7 -0.576 -1.236 0.396 -0.620 -1.211 0.407 -1.334 0.324 -0.814 0.029
C8 -0.287 -0.970 1.695 -0.275 -0.954 1.692 -0.545 1.257 0.062 0.007
C9 0.560 -2.009 2.143 0.592 -2.022 2.089 -0.152 -1.806 -3.608 0.107
C10 0.687 -2.869 1.036 0.701 -2.841 1.016 -0.366 1.079 0.186 0.011
O11 -0.032 -2.382 -0.078 -0.035 -2.364 -0.026 1.028 -0.288 2.402 0.058
H12 -0.682 2.316 1.045 -0.663 2.271 1.100 0.020 -0.058 0.261 0.009
H13 1.035 2.822 0.725 1.074 2.771 0.677 0.756 0.169 -0.177 0.015
H14 2.057 1.987 -1.478 2.064 2.032 -1.401 0.858 0.939 0.570 0.046
H15 1.561 0.403 -1.894 1.494 0.426 -1.876 -0.452 0.450 0.127 0.021
H16 0.894 1.788 -2.769 0.881 1.851 -2.702 -0.084 -0.123 0.735 0.021
H17 -1.531 1.028 -2.072 -1.542 1.052 -2.087 0.081 0.150 0.208 0.000
H18 -2.081 -1.268 -1.196 -2.052 -1.179 -1.211 0.041 0.410 0.108 0.018
H19 -0.677 -0.071 2.206 -0.605 -0.113 2.273 0.427 -0.881 -0.267 0.025
H20 1.083 -2.171 3.021 1.064 -2.163 3.045 0.568 -0.056 1.572 0.013
H21 1.243 -3.764 0.813 1.230 -3.758 0.834 -0.011 0.066 0.269 0.003

Sum of the work: 0.616 eV. Energy above the relaxed shape: 0.637 eV

C=C(/C=C/CF)C(N)=O

atom x y z x0 y0 z0 Fx Fy Fz work
C1 0.972 1.758 -1.042 0.972 1.758 -1.042 -0.002 -0.016 0.019 0.000
C2 0.190 0.867 -0.410 0.190 0.867 -0.410 0.089 -0.046 0.194 0.000
C3 0.768 -0.320 0.218 0.768 -0.320 0.218 0.032 0.011 -0.006 0.000
C4 0.101 -1.241 0.919 0.101 -1.241 0.919 0.011 0.008 0.006 0.000
C5 0.751 -2.436 1.523 0.751 -2.436 1.523 -0.020 -0.017 -0.010 0.000
F6 2.106 -2.477 1.249 2.106 -2.477 1.249 0.003 -0.005 0.000 0.000
C7 -1.287 1.111 -0.315 -1.287 1.111 -0.315 0.484 0.337 -1.705 0.000
N8 -1.801 1.625 -1.543 -1.858 1.630 -1.437 -6.692 -0.029 10.742 0.760
O9 -1.929 0.895 0.697 -1.929 0.895 0.697 -0.153 0.406 -0.965 0.000
H10 2.043 1.612 -1.088 2.043 1.612 -1.088 -0.009 -0.011 -0.011 0.000
H11 0.567 2.656 -1.482 0.567 2.656 -1.482 -0.003 0.011 0.004 0.000
H12 1.836 -0.443 0.080 1.836 -0.443 0.080 -0.010 -0.005 -0.001 0.000
H13 -0.960 -1.136 1.101 -0.960 -1.136 1.101 0.003 -0.018 0.001 0.000
H14 0.633 -2.432 2.608 0.633 -2.432 2.608 0.002 0.002 0.008 0.000
H15 0.307 -3.355 1.133 0.307 -3.355 1.133 0.006 0.006 0.006 0.000
H16 -1.383 1.582 -2.317 -1.383 1.582 -2.317 3.982 -0.544 -7.353 0.000
H17 -2.857 1.733 -1.433 -2.857 1.733 -1.433 2.275 -0.094 -0.928 0.000

Sum of the work: 0.760 eV. Energy above the relaxed shape: 0.700 eV

CO[C@@](O)(Cc1cccs1)c1ccc(F)cc1

atom x y z x0 y0 z0 Fx Fy Fz work
C1 0.981 -1.572 -1.722 0.981 -1.572 -1.722 -5.023 3.696 0.056 0.000
O2 0.935 -1.031 -0.410 0.935 -1.031 -0.410 -0.075 0.081 0.067 0.000
C3 -0.154 -0.169 -0.171 -0.154 -0.169 -0.171 0.011 -0.008 -0.011 0.000
O4 -1.376 -0.795 -0.454 -1.376 -0.795 -0.454 0.016 0.026 -0.001 0.000
C5 -0.051 0.203 1.318 -0.051 0.203 1.318 0.017 -0.014 0.010 0.000
C6 -0.276 -0.965 2.226 -0.276 -0.965 2.226 -0.019 -0.007 -0.004 0.000
C7 0.602 -1.951 2.585 0.602 -1.951 2.585 0.025 0.017 -0.016 0.000
C8 0.020 -2.938 3.425 0.020 -2.938 3.425 0.011 -0.024 0.011 0.000
C9 -1.298 -2.693 3.686 -1.298 -2.693 3.686 -0.014 0.017 -0.001 0.000
S10 -1.828 -1.259 2.918 -1.828 -1.259 2.918 0.010 -0.001 0.006 0.000
C11 -0.071 1.084 -1.023 -0.071 1.084 -1.023 0.027 -0.029 0.011 0.000
C12 -1.206 1.663 -1.580 -1.206 1.663 -1.580 0.000 0.012 0.004 0.000
C13 -1.110 2.841 -2.316 -1.110 2.841 -2.316 0.006 0.019 -0.013 0.000
C14 0.133 3.421 -2.478 0.133 3.421 -2.478 0.008 -0.053 0.045 0.000
F15 0.232 4.557 -3.187 0.232 4.557 -3.187 0.004 0.030 -0.021 0.000
C16 1.282 2.870 -1.937 1.282 2.870 -1.937 -0.037 0.007 -0.022 0.000
C17 1.170 1.694 -1.207 1.170 1.694 -1.207 -0.032 0.007 0.005 0.000
H18 1.085 -0.786 -2.473 1.085 -0.786 -2.473 -0.088 0.023 0.020 0.000
H19 0.086 -2.153 -1.937 0.086 -2.153 -1.937 -0.066 0.070 -0.012 0.000
H20 1.749 -2.141 -1.748 1.854 -2.217 -1.751 5.231 -3.858 -0.147 0.421
H21 -1.512 -1.473 0.217 -1.512 -1.473 0.217 -0.004 -0.014 0.006 0.000
H22 -0.778 0.990 1.514 -0.778 0.990 1.514 -0.005 0.003 0.003 0.000
H23 0.942 0.617 1.488 0.942 0.617 1.488 -0.008 0.003 -0.003 0.000
H24 1.626 -1.966 2.244 1.626 -1.966 2.244 -0.016 -0.001 0.004 0.000
H25 0.553 -3.790 3.818 0.553 -3.790 3.818 -0.002 0.008 -0.005 0.000
H26 -1.977 -3.270 4.289 -1.977 -3.270 4.289 -0.004 -0.003 0.006 0.000
H27 -2.166 1.189 -1.443 -2.166 1.189 -1.443 -0.001 -0.007 -0.002 0.000
H28 -1.979 3.305 -2.758 -1.979 3.305 -2.758 0.002 -0.004 0.000 0.000
H29 2.233 3.355 -2.093 2.233 3.355 -2.093 0.022 0.010 -0.003 0.000
H30 2.054 1.236 -0.787 2.054 1.236 -0.787 0.005 -0.001 0.007 0.000

Sum of the work: 0.421 eV. Energy above the relaxed shape: 0.372 eV

N=C/C=C\c1ccc(N)cc1

atom x y z x0 y0 z0 Fx Fy Fz work
N1 -2.932 0.882 3.038 -2.880 0.895 3.003 4.528 -0.777 -1.237 0.134
C2 -1.900 0.729 2.182 -1.890 0.723 2.210 -1.418 0.172 3.563 0.042
C3 -0.557 0.482 2.721 -0.562 0.454 2.748 -0.997 0.052 2.263 0.032
C4 0.534 0.179 2.039 0.531 0.162 2.019 0.104 -0.144 -2.223 0.023
C5 0.625 -0.057 0.578 0.597 -0.077 0.572 -1.307 -0.749 0.392 0.025
C6 -0.346 -0.825 -0.103 -0.366 -0.819 -0.117 -0.727 0.055 1.062 0.000
C7 -0.277 -1.013 -1.443 -0.275 -1.025 -1.485 -0.155 -0.721 -2.795 0.063
C8 0.788 -0.472 -2.214 0.791 -0.493 -2.215 -0.532 -0.351 0.758 0.003
N9 0.891 -0.735 -3.561 0.914 -0.742 -3.580 0.811 0.331 -0.464 0.013
C10 1.783 0.224 -1.545 1.776 0.224 -1.531 -0.102 0.057 -0.134 -0.001
C11 1.672 0.405 -0.175 1.682 0.416 -0.162 1.232 0.688 0.323 0.012
H12 -3.685 1.115 2.475 -3.720 1.109 2.470 -2.229 0.486 -1.212 0.041
H13 -1.985 0.818 1.127 -1.980 0.805 1.126 -0.295 0.164 -0.889 -0.001
H14 -0.432 0.537 3.845 -0.475 0.560 3.821 -0.497 0.102 -1.444 0.029
H15 1.459 0.102 2.527 1.477 0.100 2.546 1.087 -0.042 0.874 0.018
H16 -1.193 -1.280 0.421 -1.182 -1.269 0.431 0.478 0.230 0.029 0.004
H17 -1.016 -1.630 -2.043 -1.025 -1.617 -1.993 0.752 0.761 1.157 0.030
H18 1.448 -0.071 -4.078 1.458 -0.062 -4.082 0.016 -0.129 0.119 -0.001
H19 0.067 -0.956 -4.066 0.046 -0.939 -4.049 -0.732 -0.213 -0.087 0.005
H20 2.626 0.622 -2.097 2.622 0.621 -2.075 -0.007 -0.018 0.117 0.001
H21 2.457 0.940 0.352 2.457 0.973 0.349 -0.011 0.046 -0.175 0.001

Sum of the work: 0.474 eV. Energy above the relaxed shape: 0.482 eV

CS(=O)(=O)[C@@H]1C[C@H]1B(O)O

atom x y z x0 y0 z0 Fx Fy Fz work
C1 2.393 -0.658 -1.662 2.381 -0.634 -1.665 -0.837 1.196 -0.128 0.020
S2 1.817 -0.058 -0.069 1.814 -0.027 -0.107 -1.971 4.565 -5.286 0.174
O3 2.014 1.387 -0.115 2.029 1.392 -0.080 0.060 -1.281 0.486 0.006
O4 2.331 -0.851 0.910 2.372 -0.858 0.919 2.467 -3.120 4.311 0.081
C5 0.105 -0.325 -0.124 0.086 -0.312 -0.168 -0.777 0.054 -0.555 0.020
C6 -0.796 0.649 -0.850 -0.776 0.665 -0.890 2.099 1.086 -0.567 0.041
C7 -0.769 0.689 0.612 -0.772 0.656 0.623 -0.142 -0.505 1.622 0.017
B8 -1.994 0.074 1.386 -1.987 0.053 1.385 1.113 0.951 -0.088 -0.006
O9 -2.415 0.493 2.591 -2.414 0.489 2.605 0.241 0.917 1.227 0.007
O10 -2.663 -0.905 0.792 -2.663 -0.972 0.794 -2.337 -2.173 0.344 0.073
H11 2.124 -1.686 -1.755 2.124 -1.686 -1.749 -0.005 -0.747 -0.044 0.000
H12 3.464 -0.506 -1.674 3.461 -0.507 -1.661 0.169 -0.041 -0.024 0.000
H13 1.896 -0.065 -2.466 1.929 -0.049 -2.461 0.479 -0.409 0.723 0.006
H14 -0.163 -1.374 -0.171 -0.178 -1.359 -0.154 -0.061 0.133 0.314 0.004
H15 -0.265 1.488 -1.315 -0.280 1.500 -1.362 -0.337 -0.445 -0.063 0.001
H16 -1.616 0.242 -1.360 -1.643 0.263 -1.393 -0.978 -0.420 -0.479 0.017
H17 -0.170 1.481 1.076 -0.214 1.472 1.061 -0.364 -0.181 -0.319 0.011
H18 -1.866 1.199 2.971 -1.882 1.198 2.967 -0.429 -0.522 -0.257 0.004
H19 -3.401 -1.288 1.365 -3.387 -1.288 1.337 1.609 0.940 -1.218 0.028

Sum of the work: 0.505 eV. Energy above the relaxed shape: 0.483 eV